**Reaction thermochemistry, calculated (gas phase, 298.15 K, ±0.7 kcal/mol)**

reaction: ΔH (kcal/mol)
C=CC(OC(=O)CN)C1CO1 + 1,3-butadiene (C=CC=C) = NCC(=O)OC(C1CC=CCC1)C1CO1: -41.4
C=CC(OC(=O)CN)C1CO1 + hydrogen ([H][H]) = CCC(OC(=O)CN)C1CO1: -31.9
C=CC(OC(=O)CN)C1CO1 + chlorine (ClCl) = C=CC(OC(=O)CN)C1(Cl)CO1 + hydrogen chloride (Cl): -31.1
C=CC(OC(=O)CN)C1CO1 + bromine (BrBr) = NCC(=O)OC(C(Br)CBr)C1CO1: -26.7
C=CC(OC(=O)CN)C1CO1 + water (O) = C=CC(O)C1CO1 + glycine (NCC(=O)O): 1.2
C=CC(OC(=O)CN)C1CO1 + hydrogen bromide (Br) = NCC(=O)OC(CCBr)C1CO1: -17.9
C=CC(OC(=O)CN)C1CO1 + water (O) = CC(O)C(OC(=O)CN)C1CO1: -12.5
C=CC(OC(=O)CN)C1CO1 + water (O) = C=CC(OC(=O)CN)C(O)CO: -24.1